Distorted molecules: calculated positions (Å) and forces (eV/Å, ±0.009); atoms in the order of the SMILES, hydrogens last

CO[SiH2][Si](C)(C)C:

Energy above the relaxed shape: 7.213 eV

| atom | x (Å) | y (Å) | z (Å) | Fx (eV/Å) | Fy (eV/Å) | Fz (eV/Å) |
| --- | --- | --- | --- | --- | --- | --- |
| C1 | 0.878 | -3.188 | 1.574 | 7.647 | 4.446 | 2.091 |
| O2 | 0.842 | -2.176 | 0.686 | -3.083 | 5.752 | -1.794 |
| Si3 | -0.448 | -0.799 | 0.978 | 2.245 | -2.661 | -0.937 |
| Si4 | -0.079 | 0.985 | -0.602 | -3.065 | -2.827 | 0.177 |
| C5 | -0.507 | -0.028 | -2.211 | -1.138 | 14.222 | 2.610 |
| C6 | -1.576 | 2.185 | -0.209 | 0.747 | -1.037 | 1.931 |
| C7 | 1.639 | 1.683 | -0.499 | -3.389 | -12.017 | 6.277 |
| H8 | 1.625 | -3.768 | 1.053 | 0.756 | -1.108 | 1.385 |
| H9 | 1.069 | -2.727 | 2.666 | 0.356 | -1.539 | -1.924 |
| H10 | 0.086 | -3.656 | 1.633 | -7.979 | -4.813 | 0.579 |
| H11 | -0.251 | -0.402 | 2.333 | 0.364 | 0.377 | 1.210 |
| H12 | -1.739 | -1.566 | 1.136 | 0.175 | 0.386 | -0.552 |
| H13 | 0.146 | -0.612 | -2.337 | 9.026 | -8.383 | -2.354 |
| H14 | -1.405 | -0.273 | -2.356 | -6.978 | -2.248 | -0.686 |
| H15 | -0.374 | 0.970 | -2.864 | 0.008 | -2.321 | 0.391 |
| H16 | -2.626 | 1.644 | -0.154 | 2.275 | 1.284 | -0.418 |
| H17 | -1.282 | 2.524 | 0.868 | -0.861 | -0.287 | -1.708 |
| H18 | -1.473 | 3.050 | -0.867 | -0.696 | 0.002 | 0.054 |
| H19 | 2.301 | 0.916 | -0.448 | 2.091 | -2.425 | -1.283 |
| H20 | 1.664 | 1.859 | 0.426 | 0.179 | 3.406 | 7.217 |
| H21 | 1.636 | 2.234 | -1.140 | 1.321 | 11.790 | -12.265 |

CO/C(Cc1ccncc1)=N/C[SiH3]:

Energy above the relaxed shape: 0.514 eV

| atom | x (Å) | y (Å) | z (Å) | Fx (eV/Å) | Fy (eV/Å) | Fz (eV/Å) |
| --- | --- | --- | --- | --- | --- | --- |
| C1 | -2.895 | 0.969 | 1.761 | 1.144 | -0.859 | 2.944 |
| O2 | -2.474 | -0.093 | 0.936 | -0.570 | -0.175 | 0.563 |
| C3 | -1.595 | 0.283 | 0.028 | 0.893 | -1.018 | -2.141 |
| C4 | -1.151 | -0.895 | -0.842 | -0.375 | -1.301 | 1.660 |
| C5 | 0.249 | -1.405 | -0.418 | -1.880 | 1.106 | -0.018 |
| C6 | 1.266 | -1.425 | -1.349 | -0.680 | -0.241 | -0.457 |
| C7 | 2.485 | -1.867 | -0.958 | 2.315 | -0.044 | 0.926 |
| N8 | 2.793 | -2.186 | 0.325 | -0.114 | -0.016 | -0.523 |
| C9 | 1.814 | -2.103 | 1.222 | -1.021 | 0.231 | -1.204 |
| C10 | 0.505 | -1.704 | 0.913 | 1.842 | -0.428 | -1.879 |
| N11 | -1.249 | 1.479 | -0.115 | 0.660 | 1.159 | -0.045 |
| C12 | -0.225 | 1.845 | -1.090 | -0.142 | -0.156 | -0.255 |
| Si13 | 1.403 | 2.254 | -0.207 | 0.659 | -1.830 | -1.561 |
| H14 | -3.546 | 0.509 | 2.512 | -0.022 | 0.127 | -0.331 |
| H15 | -2.021 | 1.400 | 2.332 | -0.812 | -0.323 | -0.800 |
| H16 | -3.385 | 1.732 | 1.251 | -0.716 | 1.148 | -1.027 |
| H17 | -1.174 | -0.658 | -1.887 | 0.090 | 0.292 | -0.481 |
| H18 | -1.929 | -1.693 | -0.673 | 0.888 | 0.628 | -0.185 |
| H19 | 1.076 | -1.170 | -2.377 | -0.026 | 0.093 | -0.187 |
| H20 | 3.349 | -1.892 | -1.642 | -0.635 | -0.115 | 0.275 |
| H21 | 2.009 | -2.422 | 2.200 | 0.607 | -0.268 | 1.278 |
| H22 | -0.267 | -1.706 | 1.602 | -1.229 | 0.082 | 1.400 |
| H23 | -0.048 | 1.089 | -1.891 | -0.079 | 0.396 | 0.498 |
| H24 | -0.557 | 2.762 | -1.596 | 0.051 | -0.175 | 0.090 |
| H25 | 1.857 | 1.068 | 0.583 | -0.108 | 0.289 | -0.149 |
| H26 | 1.257 | 3.355 | 0.625 | -0.254 | 1.514 | 1.149 |
| H27 | 2.459 | 2.560 | -1.258 | -0.487 | -0.115 | 0.459 |